Computed reaction energies (gas phase, 298.15 K, ±2 to 4 kJ/mol):

| reaction | type | ΔH (kJ/mol) | Gibbs energy of reaction (kJ/mol) |
| --- | --- | --- | --- |
| CN(C)C(Br)C(Br)CC(C)(C)C -> CN(C)C=CCC(C)(C)C + BrBr | reverse of the addition of bromine to the C=C bond | 121.5 | 70.8 |
| CN(C)C=CC(Cl)C(C)(C)C + Cl -> CN(C)C=CCC(C)(C)C + ClCl | reverse of the chlorination of a saturated carbon | 131.9 | 129.2 |
| CN(C)CCC#N + O=C=O -> CN(C)CC(C#N)C(=O)O | reverse of the loss of carbon dioxide | 38.9 | 87.9 |
| CN(C)CC(C(N)=O)C(=O)O -> CN(C)CC(C#N)C(=O)O + O | reverse of the addition of water to the C≡N bond | 101.6 | 51.5 |
| CC(C)c1onc(Br)c1Cl + Cl -> CC(C)c1cc(Br)no1 + ClCl | reverse of the chlorination of the aromatic ring | 103.7 | 101.9 |
| CC + CCc1cc(Br)no1 -> CC(C)c1cc(Br)no1 + C | reverse of the exchange of groups with methane | -16.9 | -12.1 |
| COC(O)C1CCC(NC(C)=O)CC1 -> CC(=O)NC1CCC(C=O)CC1 + CO | reverse of the addition of methanol to the carbonyl group | 48.9 | -5.7 |
| C=O + CC(=O)NC1CCC(C)CC1 -> CC(=O)NC1CCC(C=O)CC1 + C | reverse of the exchange of groups with methane | -41.6 | -37.2 |
| O=C(O)COCCO -> O=CCOCC(=O)O + [H][H] | reverse of the hydrogenation of the C=O bond | 87.0 | 47.9 |
| O=C(O)COCC=NO + O -> O=CCOCC(=O)O + NO | reverse of the oxime formation | 56.4 | 48.2 |
| CCC(C)CCc1ccccc1 + CN -> CC(CCN)CCc1ccccc1 + C | reverse of the exchange of groups with methane | -20.5 | -10.6 |
| CC(CCN)CCc1ccc([N+](=O)[O-])cc1 + O -> CC(CCN)CCc1ccccc1 + O[N+](=O)[O-] | reverse of the nitration of the aromatic ring with nitric acid | 128.8 | 124.1 |
| CC(=O)NCCN + CCNC(C)=O -> CC(=O)NCC(N)CNC(C)=O + C | reverse of the exchange of groups with methane | -28.5 | -16.2 |
| CC(=O)NCC(N)C(Cl)NC(C)=O + Cl -> CC(=O)NCC(N)CNC(C)=O + ClCl | reverse of the chlorination of a saturated carbon | 137.5 | 131.7 |
| CC(CCl)N1CCCCC1 + Cl -> CC(C)N1CCCCC1 + ClCl | reverse of the chlorination of a saturated carbon | 119.4 | 118.1 |
| CC(C)N1CCC(Cl)CC1 + Cl -> CC(C)N1CCCCC1 + ClCl | reverse of the chlorination of a saturated carbon | 135.1 | 133.2 |
| C#CCS(C)(=O)=O + CCO -> CS(=O)(=O)CC#CCO + C | reverse of the exchange of groups with methane | -19.0 | -12.9 |
| CS(=O)(=O)C(Cl)C#CCO + Cl -> CS(=O)(=O)CC#CCO + ClCl | reverse of the chlorination of a saturated carbon | 94.6 | 92.1 |
| CC(C)(C)N1CCOC(Cc2cccc(Cl)c2)C1 + Cl -> CC(C)(C)N1CCOC(Cc2ccccc2)C1 + ClCl | reverse of the chlorination of the aromatic ring | 124.3 | 120.6 |
| CC(C)(C)N1CCOC(Cc2ccc([N+](=O)[O-])cc2)C1 + O -> CC(C)(C)N1CCOC(Cc2ccccc2)C1 + O[N+](=O)[O-] | reverse of the nitration of the aromatic ring with nitric acid | 129.3 | 122.0 |
| CN(C)C1C(Cl)CCC1C(=O)OO + Cl -> CN(C)C1CCCC1C(=O)OO + ClCl | reverse of the chlorination of a saturated carbon | 126.5 | 123.2 |
| CN(C)C1CCCC1C(=O)O + CS(C)=O -> CN(C)C1CCCC1C(=O)OO + CSC | reverse of the oxidation of dimethyl sulfide by the hydroperoxide | 201.2 | 199.8 |
| CCC#CCF + CO -> OCCC#CCF + C | reverse of the exchange of groups with methane | -27.0 | -18.3 |
| OCCC=CCF -> OCCC#CCF + [H][H] | reverse of the hydrogenation of the C#C bond to C=C | 173.2 | 133.5 |